Bond lengths and angles of C=C[C@@H](c1nnns1)[C@@H]1C[C@H](N(C)C)C[C@H]1OC(F)(F)F (calculated, gas phase, atoms numbered as in the SMILES, hydrogens last)

bond: length (Å)
- C1=C2: 1.331
- C2-C3: 1.505
- C3-C4: 1.503
- C4:N5: 1.312
- N5:N6: 1.355
- N6:N7: 1.279
- N7:S8: 1.677
- C3-C9: 1.539
- C9-C10: 1.524
- C10-C11: 1.531
- C11-N12: 1.455
- N12-C13: 1.455
- N12-C14: 1.454
- C11-C15: 1.543
- C15-C16: 1.534
- C16-O17: 1.446
- O17-C18: 1.335
- C18-F19: 1.343
- C18-F20: 1.320
- C18-F21: 1.338
- S8:C4: 1.698
- C16-C9: 1.520
- C1-H22: 1.082
- C1-H23: 1.080
- C2-H24: 1.083
- C3-H25: 1.092
- C9-H26: 1.095
- C10-H27: 1.088
- C10-H28: 1.092
- C11-H29: 1.105
- C13-H30: 1.088
- C13-H31: 1.102
- C13-H32: 1.088
- C14-H33: 1.088
- C14-H34: 1.102
- C14-H35: 1.087
- C15-H36: 1.088
- C15-H37: 1.089
- C16-H38: 1.091

angle: value (degrees)
- C1-C2-C3: 123.0
- C2-C3-C4: 109.8
- C2-C3-C9: 111.1
- C4-C3-C9: 112.3
- C3-C4-N5: 123.4
- C3-C4-S8: 125.6
- N5-C4-S8: 111.0
- C4-N5-N6: 111.7
- N5-N6-N7: 115.9
- N6-N7-S8: 110.7
- N7-S8-C4: 90.7
- C3-C9-C10: 118.2
- C3-C9-C16: 114.7
- C10-C9-C16: 102.5